# Proton affinities, calculated (isolated molecules, 298.15 K, from a machine-learned potential, ±0.02 eV)

## CSc1cc(C(N)=O)n[nH]1

{"ion_formed": "CSc1cc(C(N)=[OH+])n[nH]1", "atom": "O", "proton_affinity_ev": 9.407}
{"ion_formed": "CSc1cc(C(N)=O)[nH+][nH]1", "atom": "N", "proton_affinity_ev": 9.322}
{"ion_formed": "C[SH+]c1cc(C(N)=O)n[nH]1", "atom": "S", "proton_affinity_ev": 8.142}

## CSc1cc(C)n[nH]1

{"ion_formed": "CSc1cc(C)[nH+][nH]1", "atom": "N", "proton_affinity_ev": 9.659}
{"ion_formed": "C[SH+]c1cc(C)n[nH]1", "atom": "S", "proton_affinity_ev": 8.348}

## CSc1cc(C2CC2)[nH]n1

{"ion_formed": "CSc1cc(C2CC2)[nH][nH+]1", "atom": "N", "proton_affinity_ev": 9.675}
{"ion_formed": "C[SH+]c1cc(C2CC2)[nH]n1", "atom": "S", "proton_affinity_ev": 8.856}